Calculated positions (Å), relaxed positions (Å), forces (meV/Å, ±9) and work on the way back, half of force times distance (meV), a distorted molecule. Atoms in the order of the SMILES, hydrogens last

**C=CC[C@H]1N[C@H]1C=O**

C1: at (0.391, -1.326, 1.862); relaxed (0.384, -1.350, 1.977); force (3424, 182, 10799); work (607)
C2: at (0.170, -1.583, 0.683); relaxed (0.152, -1.586, 0.686); force (-1989, -716, -5232); work (11)
C3: at (-0.816, -0.866, -0.089); relaxed (-0.831, -0.813, -0.139); force (752, 3016, -1824); work (120)
C4: at (-0.132, -0.165, -1.332); relaxed (-0.152, -0.122, -1.294); force (-1818, 2063, 3812); work (135)
N5: at (-0.660, 1.091, -1.817); relaxed (-0.695, 1.089, -1.889); force (1265, -1293, -3574); work (108)
C6: at (0.575, 1.184, -1.152); relaxed (0.557, 1.189, -1.126); force (-4328, -603, 4684); work (98)
C7: at (0.535, 1.870, 0.194); relaxed (0.525, 1.836, 0.203); force (516, -876, 1055); work (17)
O8: at (-0.485, 2.172, 0.795); relaxed (-0.499, 2.143, 0.774); force (657, -99, -869); work (6)
H9: at (-0.122, -0.602, 2.518); relaxed (-0.155, -0.578, 2.511); force (82, -155, -858); work (0)
H10: at (1.187, -1.942, 2.552); relaxed (1.113, -1.924, 2.529); force (-1827, 1434, -2051); work (104)
H11: at (0.689, -2.340, 0.234); relaxed (0.713, -2.363, 0.179); force (1284, -1810, -1335); work (73)
H12: at (-1.593, -1.415, -0.498); relaxed (-1.588, -1.485, -0.552); force (-1350, -1692, -738); work (76)
H13: at (-1.332, -0.107, 0.507); relaxed (-1.346, -0.082, 0.485); force (369, 90, 22); work (-2)
H14: at (0.283, -0.783, -2.036); relaxed (0.298, -0.788, -2.022); force (838, -1400, -1712); work (-2)
H15: at (-1.402, 1.481, -1.345); relaxed (-1.431, 1.445, -1.280); force (-1798, 740, 1724); work (69)
H16: at (1.403, 1.302, -1.633); relaxed (1.451, 1.365, -1.709); force (4731, 1011, -3231); work (268)
H17: at (1.538, 1.998, 0.718); relaxed (1.506, 2.026, 0.667); force (-808, 107, -675); work (32)

Sum of the work: 1719 meV. Energy above the relaxed shape: 1677 meV